# Proton affinities, calculated (isolated molecules, 298.15 K, ±0.5 kcal/mol)

## CCNC(=O)C(C)N

ion formed	atom	proton affinity (kcal/mol)
CCNC(=O)C(C)[NH3+]	N	223.6
CCNC(=[OH+])C(C)N	O	223.1

## CCNC(=O)C(N)C#N

ion formed	atom	proton affinity (kcal/mol)
CCNC(=[OH+])C(N)C#N	O	211.1
CCNC(=O)C([NH3+])C#N	N	209.3
CCNC(=O)C(N)C#[NH+]	N	193.4

## CCNC(=O)C(N)C=O

ion formed	atom	proton affinity (kcal/mol)
CCNC(=O)C([NH3+])C=O	N	217.2
CCNC(=[OH+])C(N)C=O	O	215.8

## CCNC(=O)C(N)CC

ion formed	atom	proton affinity (kcal/mol)
CCNC(=O)C([NH3+])CC	N	225.3
CCNC(=[OH+])C(N)CC	O	224.4

## CCNC(=O)C(N)CN

ion formed	atom	proton affinity (kcal/mol)
CCNC(=[OH+])C(N)CN	O	231.9
CCNC(=O)C(N)C[NH3+]	N	231.7
CCNC(=O)C([NH3+])CN	N	229.0

## CCNC(=O)C(N)CO

ion formed	atom	proton affinity (kcal/mol)
CCNC(=[OH+])C(N)CO	O	224.0
CCNC(=O)C([NH3+])CO	N	223.6

## CCNC(=O)C(N)O

ion formed	atom	proton affinity (kcal/mol)
CCNC(=[OH+])C(N)O	O	216.6
CCNC(=O)C([NH3+])O	N	215.1

## CCNC(=O)C(N)OC

ion formed	atom	proton affinity (kcal/mol)
CCNC(=[OH+])C(N)OC	O	223.3
CCNC(=O)C([NH3+])OC	N	221.2